Computed bond strengths (isolated molecules, 298.15 K, ±0.6 kcal/mol)

CCC(NC(=O)c1ccccc1)C(=O)O:

{"bond": "C-H", "radicals_formed": "CCC(NC(=O)c1c[c]ccc1)C(=O)O + [H]", "bond_dissociation_enthalpy_kcal_per_mol": 112.9}
{"bond": "C-H", "radicals_formed": "CCC(NC(=O)c1cc[c]cc1)C(=O)O + [H]", "bond_dissociation_enthalpy_kcal_per_mol": 112.9}
{"bond": "O-H", "radicals_formed": "CCC(NC(=O)c1ccccc1)C([O])=O + [H]", "bond_dissociation_enthalpy_kcal_per_mol": 111.4}
{"bond": "C-H", "radicals_formed": "CCC(NC(=O)c1[c]cccc1)C(=O)O + [H]", "bond_dissociation_enthalpy_kcal_per_mol": 111.2}
{"bond": "C-O", "radicals_formed": "CCC([C]=O)NC(=O)c1ccccc1 + [OH]", "bond_dissociation_enthalpy_kcal_per_mol": 110.8}
{"bond": "N-H", "radicals_formed": "CCC([N]C(=O)c1ccccc1)C(=O)O + [H]", "bond_dissociation_enthalpy_kcal_per_mol": 108.1}
{"bond": "C-C", "radicals_formed": "CCC(N[C]=O)C(=O)O + [c]1ccccc1", "bond_dissociation_enthalpy_kcal_per_mol": 102.1}
{"bond": "C-H", "radicals_formed": "[CH2]CC(NC(=O)c1ccccc1)C(=O)O + [H]", "bond_dissociation_enthalpy_kcal_per_mol": 101.5}
{"bond": "C-H", "radicals_formed": "C[CH]C(NC(=O)c1ccccc1)C(=O)O + [H]", "bond_dissociation_enthalpy_kcal_per_mol": 100.3}
{"bond": "C-N", "radicals_formed": "CCC([NH])C(=O)O + O=[C]c1ccccc1", "bond_dissociation_enthalpy_kcal_per_mol": 98.0}
{"bond": "C-C", "radicals_formed": "[CH3] + [CH2]C(NC(=O)c1ccccc1)C(=O)O", "bond_dissociation_enthalpy_kcal_per_mol": 91.6}
{"bond": "C-N", "radicals_formed": "CC[CH]C(=O)O + [NH]C(=O)c1ccccc1", "bond_dissociation_enthalpy_kcal_per_mol": 89.6}
{"bond": "C-C", "radicals_formed": "CC[CH]NC(=O)c1ccccc1 + O=[C]O", "bond_dissociation_enthalpy_kcal_per_mol": 86.8}
{"bond": "C-H", "radicals_formed": "CC[C](NC(=O)c1ccccc1)C(=O)O + [H]", "bond_dissociation_enthalpy_kcal_per_mol": 84.1}
{"bond": "C-C", "radicals_formed": "[CH2]C + O=C(O)[CH]NC(=O)c1ccccc1", "bond_dissociation_enthalpy_kcal_per_mol": 73.8}

CCC(NC(=O)c1ccccc1)C(=O)OC:

{"bond": "C-H", "radicals_formed": "CCC(NC(=O)c1cc[c]cc1)C(=O)OC + [H]", "bond_dissociation_enthalpy_kcal_per_mol": 112.8}
{"bond": "C-H", "radicals_formed": "CCC(NC(=O)c1c[c]ccc1)C(=O)OC + [H]", "bond_dissociation_enthalpy_kcal_per_mol": 112.8}
{"bond": "C-H", "radicals_formed": "CCC(NC(=O)c1[c]cccc1)C(=O)OC + [H]", "bond_dissociation_enthalpy_kcal_per_mol": 111.8}
{"bond": "N-H", "radicals_formed": "CCC([N]C(=O)c1ccccc1)C(=O)OC + [H]", "bond_dissociation_enthalpy_kcal_per_mol": 108.8}
{"bond": "C-O", "radicals_formed": "CCC([C]=O)NC(=O)c1ccccc1 + C[O]", "bond_dissociation_enthalpy_kcal_per_mol": 102.2}
{"bond": "C-C", "radicals_formed": "CCC(N[C]=O)C(=O)OC + [c]1ccccc1", "bond_dissociation_enthalpy_kcal_per_mol": 101.9}
{"bond": "C-H", "radicals_formed": "[CH2]CC(NC(=O)c1ccccc1)C(=O)OC + [H]", "bond_dissociation_enthalpy_kcal_per_mol": 101.5}
{"bond": "C-H", "radicals_formed": "C[CH]C(NC(=O)c1ccccc1)C(=O)OC + [H]", "bond_dissociation_enthalpy_kcal_per_mol": 100.5}
{"bond": "C-H", "radicals_formed": "[CH2]OC(=O)C(CC)NC(=O)c1ccccc1 + [H]", "bond_dissociation_enthalpy_kcal_per_mol": 99.9}
{"bond": "C-N", "radicals_formed": "CCC([NH])C(=O)OC + O=[C]c1ccccc1", "bond_dissociation_enthalpy_kcal_per_mol": 98.1}
{"bond": "C-C", "radicals_formed": "[CH3] + [CH2]C(NC(=O)c1ccccc1)C(=O)OC", "bond_dissociation_enthalpy_kcal_per_mol": 92.0}
{"bond": "C-N", "radicals_formed": "CC[CH]C(=O)OC + [NH]C(=O)c1ccccc1", "bond_dissociation_enthalpy_kcal_per_mol": 90.2}
{"bond": "C-O", "radicals_formed": "CCC(NC(=O)c1ccccc1)C([O])=O + [CH3]", "bond_dissociation_enthalpy_kcal_per_mol": 89.8}
{"bond": "C-C", "radicals_formed": "CC[CH]NC(=O)c1ccccc1 + CO[C]=O", "bond_dissociation_enthalpy_kcal_per_mol": 88.1}
{"bond": "C-H", "radicals_formed": "CC[C](NC(=O)c1ccccc1)C(=O)OC + [H]", "bond_dissociation_enthalpy_kcal_per_mol": 84.6}
{"bond": "C-C", "radicals_formed": "[CH2]C + COC(=O)[CH]NC(=O)c1ccccc1", "bond_dissociation_enthalpy_kcal_per_mol": 74.3}

CCC(NC(=O)c1ccccc1)C(C)(C)C:

{"bond": "C-H", "radicals_formed": "CCC(NC(=O)c1cc[c]cc1)C(C)(C)C + [H]", "bond_dissociation_enthalpy_kcal_per_mol": 112.8}
{"bond": "C-H", "radicals_formed": "CCC(NC(=O)c1c[c]ccc1)C(C)(C)C + [H]", "bond_dissociation_enthalpy_kcal_per_mol": 112.7}
{"bond": "C-H", "radicals_formed": "CCC(NC(=O)c1[c]cccc1)C(C)(C)C + [H]", "bond_dissociation_enthalpy_kcal_per_mol": 110.4}
{"bond": "N-H", "radicals_formed": "CCC([N]C(=O)c1ccccc1)C(C)(C)C + [H]", "bond_dissociation_enthalpy_kcal_per_mol": 104.9}
{"bond": "C-H", "radicals_formed": "[CH2]C(C)(C)C(CC)NC(=O)c1ccccc1 + [H]", "bond_dissociation_enthalpy_kcal_per_mol": 101.5}
{"bond": "C-H", "radicals_formed": "[CH2]CC(NC(=O)c1ccccc1)C(C)(C)C + [H]", "bond_dissociation_enthalpy_kcal_per_mol": 101.3}
{"bond": "C-C", "radicals_formed": "CCC(N[C]=O)C(C)(C)C + [c]1ccccc1", "bond_dissociation_enthalpy_kcal_per_mol": 100.9}
{"bond": "C-H", "radicals_formed": "C[CH]C(NC(=O)c1ccccc1)C(C)(C)C + [H]", "bond_dissociation_enthalpy_kcal_per_mol": 98.4}
{"bond": "C-N", "radicals_formed": "CCC([NH])C(C)(C)C + O=[C]c1ccccc1", "bond_dissociation_enthalpy_kcal_per_mol": 97.3}
{"bond": "C-H", "radicals_formed": "CC[C](NC(=O)c1ccccc1)C(C)(C)C + [H]", "bond_dissociation_enthalpy_kcal_per_mol": 95.7}
{"bond": "C-N", "radicals_formed": "CC[CH]C(C)(C)C + [NH]C(=O)c1ccccc1", "bond_dissociation_enthalpy_kcal_per_mol": 95.1}
{"bond": "C-C", "radicals_formed": "[CH3] + [CH2]C(NC(=O)c1ccccc1)C(C)(C)C", "bond_dissociation_enthalpy_kcal_per_mol": 89.4}
{"bond": "C-C", "radicals_formed": "CCC(NC(=O)c1ccccc1)[C](C)C + [CH3]", "bond_dissociation_enthalpy_kcal_per_mol": 87.4}
{"bond": "C-C", "radicals_formed": "[CH2]C + CC(C)(C)[CH]NC(=O)c1ccccc1", "bond_dissociation_enthalpy_kcal_per_mol": 82.0}
{"bond": "C-C", "radicals_formed": "CC[CH]NC(=O)c1ccccc1 + C[C](C)C", "bond_dissociation_enthalpy_kcal_per_mol": 79.6}

CCC(NC(=O)c1ccccc1)C(F)(F)F:

{"bond": "C-F", "radicals_formed": "CCC(NC(=O)c1ccccc1)[C](F)F + [F]", "bond_dissociation_enthalpy_kcal_per_mol": 127.8}
{"bond": "C-H", "radicals_formed": "CCC(NC(=O)c1cc[c]cc1)C(F)(F)F + [H]", "bond_dissociation_enthalpy_kcal_per_mol": 112.9}
{"bond": "C-H", "radicals_formed": "CCC(NC(=O)c1c[c]ccc1)C(F)(F)F + [H]", "bond_dissociation_enthalpy_kcal_per_mol": 112.9}
{"bond": "C-H", "radicals_formed": "CCC(NC(=O)c1[c]cccc1)C(F)(F)F + [H]", "bond_dissociation_enthalpy_kcal_per_mol": 110.8}
{"bond": "N-H", "radicals_formed": "CCC([N]C(=O)c1ccccc1)C(F)(F)F + [H]", "bond_dissociation_enthalpy_kcal_per_mol": 107.1}
{"bond": "C-C", "radicals_formed": "CCC(N[C]=O)C(F)(F)F + [c]1ccccc1", "bond_dissociation_enthalpy_kcal_per_mol": 102.2}
{"bond": "C-H", "radicals_formed": "[CH2]CC(NC(=O)c1ccccc1)C(F)(F)F + [H]", "bond_dissociation_enthalpy_kcal_per_mol": 101.8}
{"bond": "C-H", "radicals_formed": "C[CH]C(NC(=O)c1ccccc1)C(F)(F)F + [H]", "bond_dissociation_enthalpy_kcal_per_mol": 99.9}
{"bond": "C-N", "radicals_formed": "CCC([NH])C(F)(F)F + O=[C]c1ccccc1", "bond_dissociation_enthalpy_kcal_per_mol": 97.4}
{"bond": "C-H", "radicals_formed": "CC[C](NC(=O)c1ccccc1)C(F)(F)F + [H]", "bond_dissociation_enthalpy_kcal_per_mol": 95.1}
{"bond": "C-N", "radicals_formed": "CC[CH]C(F)(F)F + [NH]C(=O)c1ccccc1", "bond_dissociation_enthalpy_kcal_per_mol": 95.0}
{"bond": "C-C", "radicals_formed": "CC[CH]NC(=O)c1ccccc1 + F[C](F)F", "bond_dissociation_enthalpy_kcal_per_mol": 93.0}
{"bond": "C-C", "radicals_formed": "[CH3] + [CH2]C(NC(=O)c1ccccc1)C(F)(F)F", "bond_dissociation_enthalpy_kcal_per_mol": 91.4}
{"bond": "C-C", "radicals_formed": "[CH2]C + O=C(N[CH]C(F)(F)F)c1ccccc1", "bond_dissociation_enthalpy_kcal_per_mol": 84.5}

CCC(NC(=O)c1ccccc1)C(N)=O:

{"bond": "N-H", "radicals_formed": "CCC(NC(=O)c1ccccc1)C([NH])=O + [H]", "bond_dissociation_enthalpy_kcal_per_mol": 113.6}
{"bond": "C-H", "radicals_formed": "CCC(NC(=O)c1cc[c]cc1)C(N)=O + [H]", "bond_dissociation_enthalpy_kcal_per_mol": 113.1}
{"bond": "C-H", "radicals_formed": "CCC(NC(=O)c1c[c]ccc1)C(N)=O + [H]", "bond_dissociation_enthalpy_kcal_per_mol": 112.9}
{"bond": "C-H", "radicals_formed": "CCC(NC(=O)c1[c]cccc1)C(N)=O + [H]", "bond_dissociation_enthalpy_kcal_per_mol": 110.9}
{"bond": "N-H", "radicals_formed": "CCC([N]C(=O)c1ccccc1)C(N)=O + [H]", "bond_dissociation_enthalpy_kcal_per_mol": 106.5}
{"bond": "C-C", "radicals_formed": "CCC(N[C]=O)C(N)=O + [c]1ccccc1", "bond_dissociation_enthalpy_kcal_per_mol": 102.6}
{"bond": "C-N", "radicals_formed": "CCC([C]=O)NC(=O)c1ccccc1 + [NH2]", "bond_dissociation_enthalpy_kcal_per_mol": 101.9}
{"bond": "C-H", "radicals_formed": "[CH2]CC(NC(=O)c1ccccc1)C(N)=O + [H]", "bond_dissociation_enthalpy_kcal_per_mol": 101.4}
{"bond": "C-H", "radicals_formed": "C[CH]C(NC(=O)c1ccccc1)C(N)=O + [H]", "bond_dissociation_enthalpy_kcal_per_mol": 99.8}
{"bond": "C-N", "radicals_formed": "CCC([NH])C(N)=O + O=[C]c1ccccc1", "bond_dissociation_enthalpy_kcal_per_mol": 97.0}
{"bond": "C-N", "radicals_formed": "CC[CH]C(N)=O + [NH]C(=O)c1ccccc1", "bond_dissociation_enthalpy_kcal_per_mol": 92.0}
{"bond": "C-H", "radicals_formed": "CC[C](NC(=O)c1ccccc1)C(N)=O + [H]", "bond_dissociation_enthalpy_kcal_per_mol": 91.2}
{"bond": "C-C", "radicals_formed": "[CH3] + [CH2]C(NC(=O)c1ccccc1)C(N)=O", "bond_dissociation_enthalpy_kcal_per_mol": 90.7}
{"bond": "C-C", "radicals_formed": "CC[CH]NC(=O)c1ccccc1 + N[C]=O", "bond_dissociation_enthalpy_kcal_per_mol": 83.1}
{"bond": "C-C", "radicals_formed": "[CH2]C + NC(=O)[CH]NC(=O)c1ccccc1", "bond_dissociation_enthalpy_kcal_per_mol": 74.9}

CCC(NC(=O)c1ccccc1)N(C)C:

{"bond": "C-H", "radicals_formed": "CCC(NC(=O)c1c[c]ccc1)N(C)C + [H]", "bond_dissociation_enthalpy_kcal_per_mol": 112.8}
{"bond": "C-H", "radicals_formed": "CCC(NC(=O)c1cc[c]cc1)N(C)C + [H]", "bond_dissociation_enthalpy_kcal_per_mol": 112.8}
{"bond": "C-H", "radicals_formed": "CCC(NC(=O)c1[c]cccc1)N(C)C + [H]", "bond_dissociation_enthalpy_kcal_per_mol": 110.6}
{"bond": "N-H", "radicals_formed": "CCC([N]C(=O)c1ccccc1)N(C)C + [H]", "bond_dissociation_enthalpy_kcal_per_mol": 105.4}
{"bond": "C-H", "radicals_formed": "[CH2]CC(NC(=O)c1ccccc1)N(C)C + [H]", "bond_dissociation_enthalpy_kcal_per_mol": 101.5}
{"bond": "C-C", "radicals_formed": "CCC(N[C]=O)N(C)C + [c]1ccccc1", "bond_dissociation_enthalpy_kcal_per_mol": 100.5}
{"bond": "C-H", "radicals_formed": "C[CH]C(NC(=O)c1ccccc1)N(C)C + [H]", "bond_dissociation_enthalpy_kcal_per_mol": 98.6}
{"bond": "C-N", "radicals_formed": "CCC([NH])N(C)C + O=[C]c1ccccc1", "bond_dissociation_enthalpy_kcal_per_mol": 97.2}
{"bond": "C-H", "radicals_formed": "[CH2]N(C)C(CC)NC(=O)c1ccccc1 + [H]", "bond_dissociation_enthalpy_kcal_per_mol": 93.7}
{"bond": "C-H", "radicals_formed": "CC[C](NC(=O)c1ccccc1)N(C)C + [H]", "bond_dissociation_enthalpy_kcal_per_mol": 93.5}
{"bond": "C-N", "radicals_formed": "CC[CH]N(C)C + [NH]C(=O)c1ccccc1", "bond_dissociation_enthalpy_kcal_per_mol": 90.7}
{"bond": "C-C", "radicals_formed": "[CH3] + [CH2]C(NC(=O)c1ccccc1)N(C)C", "bond_dissociation_enthalpy_kcal_per_mol": 89.8}
{"bond": "C-C", "radicals_formed": "[CH2]C + CN(C)[CH]NC(=O)c1ccccc1", "bond_dissociation_enthalpy_kcal_per_mol": 82.4}
{"bond": "C-N", "radicals_formed": "CCC([N]C)NC(=O)c1ccccc1 + [CH3]", "bond_dissociation_enthalpy_kcal_per_mol": 78.7}
{"bond": "C-N", "radicals_formed": "CC[CH]NC(=O)c1ccccc1 + C[N]C", "bond_dissociation_enthalpy_kcal_per_mol": 75.6}

CCC(NC(=O)c1ccccc1)OC:

{"bond": "C-H", "radicals_formed": "CCC(NC(=O)c1cc[c]cc1)OC + [H]", "bond_dissociation_enthalpy_kcal_per_mol": 112.9}
{"bond": "C-H", "radicals_formed": "CCC(NC(=O)c1c[c]ccc1)OC + [H]", "bond_dissociation_enthalpy_kcal_per_mol": 112.8}
{"bond": "C-H", "radicals_formed": "CCC(NC(=O)c1[c]cccc1)OC + [H]", "bond_dissociation_enthalpy_kcal_per_mol": 110.7}
{"bond": "N-H", "radicals_formed": "CCC([N]C(=O)c1ccccc1)OC + [H]", "bond_dissociation_enthalpy_kcal_per_mol": 106.9}
{"bond": "C-H", "radicals_formed": "[CH2]CC(NC(=O)c1ccccc1)OC + [H]", "bond_dissociation_enthalpy_kcal_per_mol": 101.5}
{"bond": "C-C", "radicals_formed": "CCC(N[C]=O)OC + [c]1ccccc1", "bond_dissociation_enthalpy_kcal_per_mol": 100.8}
{"bond": "C-H", "radicals_formed": "C[CH]C(NC(=O)c1ccccc1)OC + [H]", "bond_dissociation_enthalpy_kcal_per_mol": 100.0}
{"bond": "C-H", "radicals_formed": "CC[C](NC(=O)c1ccccc1)OC + [H]", "bond_dissociation_enthalpy_kcal_per_mol": 97.6}
{"bond": "C-N", "radicals_formed": "CCC([NH])OC + O=[C]c1ccccc1", "bond_dissociation_enthalpy_kcal_per_mol": 97.3}
{"bond": "C-H", "radicals_formed": "[CH2]OC(CC)NC(=O)c1ccccc1 + [H]", "bond_dissociation_enthalpy_kcal_per_mol": 96.7}
{"bond": "C-N", "radicals_formed": "CC[CH]OC + [NH]C(=O)c1ccccc1", "bond_dissociation_enthalpy_kcal_per_mol": 95.9}
{"bond": "C-C", "radicals_formed": "[CH3] + [CH2]C(NC(=O)c1ccccc1)OC", "bond_dissociation_enthalpy_kcal_per_mol": 91.3}
{"bond": "C-C", "radicals_formed": "[CH2]C + CO[CH]NC(=O)c1ccccc1", "bond_dissociation_enthalpy_kcal_per_mol": 86.4}
{"bond": "C-O", "radicals_formed": "CC[CH]NC(=O)c1ccccc1 + C[O]", "bond_dissociation_enthalpy_kcal_per_mol": 84.8}
{"bond": "C-O", "radicals_formed": "CCC([O])NC(=O)c1ccccc1 + [CH3]", "bond_dissociation_enthalpy_kcal_per_mol": 84.2}

CCC(NC(=O)c1ccccc1)OC(C)=O:

{"bond": "C-H", "radicals_formed": "CCC(NC(=O)c1c[c]ccc1)OC(C)=O + [H]", "bond_dissociation_enthalpy_kcal_per_mol": 112.7}
{"bond": "C-H", "radicals_formed": "CCC(NC(=O)c1cc[c]cc1)OC(C)=O + [H]", "bond_dissociation_enthalpy_kcal_per_mol": 112.7}
{"bond": "C-H", "radicals_formed": "CCC(NC(=O)c1[c]cccc1)OC(C)=O + [H]", "bond_dissociation_enthalpy_kcal_per_mol": 111.2}
{"bond": "N-H", "radicals_formed": "CCC([N]C(=O)c1ccccc1)OC(C)=O + [H]", "bond_dissociation_enthalpy_kcal_per_mol": 108.0}
{"bond": "C-H", "radicals_formed": "[CH2]CC(NC(=O)c1ccccc1)OC(C)=O + [H]", "bond_dissociation_enthalpy_kcal_per_mol": 101.9}
{"bond": "C-C", "radicals_formed": "CCC(N[C]=O)OC(C)=O + [c]1ccccc1", "bond_dissociation_enthalpy_kcal_per_mol": 101.2}
{"bond": "C-H", "radicals_formed": "C[CH]C(NC(=O)c1ccccc1)OC(C)=O + [H]", "bond_dissociation_enthalpy_kcal_per_mol": 99.5}
{"bond": "C-H", "radicals_formed": "CC[C](NC(=O)c1ccccc1)OC(C)=O + [H]", "bond_dissociation_enthalpy_kcal_per_mol": 99.2}
{"bond": "C-O", "radicals_formed": "CCC([O])NC(=O)c1ccccc1 + C[C]=O", "bond_dissociation_enthalpy_kcal_per_mol": 98.7}
{"bond": "C-H", "radicals_formed": "[CH2]C(=O)OC(CC)NC(=O)c1ccccc1 + [H]", "bond_dissociation_enthalpy_kcal_per_mol": 98.5}
{"bond": "C-N", "radicals_formed": "CCC([NH])OC(C)=O + O=[C]c1ccccc1", "bond_dissociation_enthalpy_kcal_per_mol": 97.6}
{"bond": "C-N", "radicals_formed": "CC[CH]OC(C)=O + [NH]C(=O)c1ccccc1", "bond_dissociation_enthalpy_kcal_per_mol": 97.0}
{"bond": "C-C", "radicals_formed": "CCC(NC(=O)c1ccccc1)O[C]=O + [CH3]", "bond_dissociation_enthalpy_kcal_per_mol": 93.8}
{"bond": "C-C", "radicals_formed": "[CH3] + [CH2]C(NC(=O)c1ccccc1)OC(C)=O", "bond_dissociation_enthalpy_kcal_per_mol": 91.7}
{"bond": "C-C", "radicals_formed": "[CH2]C + CC(=O)O[CH]NC(=O)c1ccccc1", "bond_dissociation_enthalpy_kcal_per_mol": 87.7}
{"bond": "C-O", "radicals_formed": "CC[CH]NC(=O)c1ccccc1 + CC([O])=O", "bond_dissociation_enthalpy_kcal_per_mol": 86.3}